A relaxed molecule, calculated positions (Å). Atoms in the order of the SMILES, hydrogens last

## C#C/C=C/C(=O)OCOC(F)(F)F

Bonds of each atom but hydrogen, with their lengths:
C1: C2 1.207, H14 1.062
C2: C1 1.207, C3 1.420
C3: C2 1.420, C4 1.341, H15 1.082
C4: C3 1.341, C5 1.471, H16 1.079
C5: C4 1.471, O6 1.201, O7 1.366
O6: C5 1.201
O7: C5 1.366, C8 1.406
C8: O7 1.406, O9 1.414, H17 1.083, H18 1.085
O9: C8 1.414, C10 1.347
C10: O9 1.347, F11 1.333, F12 1.338, F13 1.317
F11: C10 1.333
F12: C10 1.338
F13: C10 1.317

Angles: C1–C2–C3 179°, C2–C3–C4 123°, C3–C4–C5 123°, C4–C5–O6 124°, C4–C5–O7 113°, O6–C5–O7 123°, C5–O7–C8 115°, O7–C8–O9 111°, C8–O9–C10 116°, O9–C10–F11 113°, O9–C10–F12 112°, O9–C10–F13 108°, F11–C10–F12 107°, F11–C10–F13 109°, F12–C10–F13 109°

atom x y z
C1 -4.728 -0.160 -0.209
C2 -3.530 -0.237 -0.083
C3 -2.122 -0.302 0.090
C4 -1.360 -1.241 -0.490
C5 0.100 -1.306 -0.326
O6 0.809 -2.093 -0.893
O7 0.569 -0.375 0.556
C8 1.968 -0.329 0.685
O9 2.550 0.429 -0.357
C10 2.585 1.762 -0.166
F11 1.373 2.292 0.001
F12 3.301 2.095 0.914
F13 3.144 2.311 -1.224
H14 -5.782 -0.100 -0.327
H15 -1.661 0.451 0.716
H16 -1.780 -2.002 -1.130
H17 2.394 -1.320 0.593
H18 2.168 0.125 1.650